## Calculated bonds broken and formed (gas phase, 298.15 K, bond dissociation enthalpies in kcal/mol, machine-learned potential, ±0.6 kcal/mol)

CC(=O)CC1=CC(c2ccncc2)C1 + N → CC(N)=O + CC1=CC(c2ccncc2)C1: ΔH -9.2 kcal/mol
  broken: C-C in CC(=O)CC1=CC(c2ccncc2)C1 69.3, N-H in N 107.2
  formed: C-N in CC(N)=O 98.0, C-H in CC1=CC(c2ccncc2)C1 87.7